**Calculated conformers (gas phase, atoms numbered as in the SMILES, hydrogens last, from a machine-learned potential, ±0.1 kcal/mol)**

C/N=C(/CCc1ccccc1)OC:

{"conformer": "1", "shape": "N2-C3-C4-C5 72°; C3-C4-C5-C6 64°; C4-C5-C6-C7 91°; N2-C3-O12-C13 -177°", "energy_above_the_lowest_kcal_per_mol": 0.00}
{"conformer": "2", "shape": "N2-C3-C4-C5 1°; C3-C4-C5-C6 180°; C4-C5-C6-C7 91°; N2-C3-O12-C13 180°", "energy_above_the_lowest_kcal_per_mol": 0.09}
{"conformer": "3", "shape": "N2-C3-C4-C5 -15°; C3-C4-C5-C6 -75°; C4-C5-C6-C7 -75°; N2-C3-O12-C13 179°", "energy_above_the_lowest_kcal_per_mol": 0.39}

C/N=C(/COC(C)=O)OC:

{"conformer": "1", "shape": "N2-C3-C4-O5 -113°; C3-C4-O5-C6 -175°; C4-O5-C6-C7 -177°; N2-C3-O9-C10 -169°", "energy_above_the_lowest_kcal_per_mol": 0.00}
{"conformer": "2", "shape": "N2-C3-C4-O5 -113°; C3-C4-O5-C6 180°; C4-O5-C6-C7 -178°; N2-C3-O9-C10 -171°", "energy_above_the_lowest_kcal_per_mol": 0.02}
{"conformer": "3", "shape": "N2-C3-C4-O5 3°; C3-C4-O5-C6 76°; C4-O5-C6-C7 -170°; N2-C3-O9-C10 -172°", "energy_above_the_lowest_kcal_per_mol": 0.27}
{"conformer": "4", "shape": "N2-C3-C4-O5 -35°; C3-C4-O5-C6 -68°; C4-O5-C6-C7 174°; N2-C3-O9-C10 153°", "energy_above_the_lowest_kcal_per_mol": 0.73}

C/N=C(\COC(C)=O)OC:

{"conformer": "1", "shape": "N2-C3-C4-O5 -167°; C3-C4-O5-C6 70°; C4-O5-C6-C7 -176°; N2-C3-O9-C10 4°", "energy_above_the_lowest_kcal_per_mol": 0.00}
{"conformer": "2", "shape": "N2-C3-C4-O5 63°; C3-C4-O5-C6 -172°; C4-O5-C6-C7 180°; N2-C3-O9-C10 1°", "energy_above_the_lowest_kcal_per_mol": 0.21}
{"conformer": "3", "shape": "N2-C3-C4-O5 45°; C3-C4-O5-C6 67°; C4-O5-C6-C7 -179°; N2-C3-O9-C10 -1°", "energy_above_the_lowest_kcal_per_mol": 0.52}
{"conformer": "4", "shape": "N2-C3-C4-O5 76°; C3-C4-O5-C6 -177°; C4-O5-C6-C7 -178°; N2-C3-O9-C10 -1°", "energy_above_the_lowest_kcal_per_mol": 0.78}
{"conformer": "5", "shape": "N2-C3-C4-O5 180°; C3-C4-O5-C6 -180°; C4-O5-C6-C7 180°; N2-C3-O9-C10 0°", "energy_above_the_lowest_kcal_per_mol": 1.73}

C/N=C(/COC(F)(F)F)OC:

{"conformer": "1", "shape": "N2-C3-C4-O5 -117°; C3-C4-O5-C6 -166°; C4-O5-C6-F7 -178°; N2-C3-O10-C11 -179°", "energy_above_the_lowest_kcal_per_mol": 0.00}
{"conformer": "2", "shape": "N2-C3-C4-O5 126°; C3-C4-O5-C6 -73°; C4-O5-C6-F7 66°; N2-C3-O10-C11 176°", "energy_above_the_lowest_kcal_per_mol": 0.47}
{"conformer": "3", "shape": "N2-C3-C4-O5 123°; C3-C4-O5-C6 -66°; C4-O5-C6-F7 -51°; N2-C3-O10-C11 178°", "energy_above_the_lowest_kcal_per_mol": 0.49}
{"conformer": "4", "shape": "N2-C3-C4-O5 1°; C3-C4-O5-C6 179°; C4-O5-C6-F7 60°; N2-C3-O10-C11 180°", "energy_above_the_lowest_kcal_per_mol": 3.30}